Conformers (calculated, isolated molecules, atoms numbered as in the SMILES, hydrogens last, from a machine-learned potential, ±0.1 kcal/mol):

O=C(O)[C@@H](CCF)Oc1ccccc1:

| conformer | shape | ΔE (kcal/mol) |
| --- | --- | --- |
| 1 | O1-C2-O3-H15 -178°; O1-C2-C4-C5 48°; C2-C4-C5-C6 -83°; C4-C5-C6-F7 -64°; C2-C4-O8-C9 156° | 0.00 |
| 2 | O1-C2-O3-H15 178°; O1-C2-C4-C5 77°; C2-C4-C5-C6 -175°; C4-C5-C6-F7 61°; C2-C4-O8-C9 84° | 0.08 |
| 3 | O1-C2-O3-H15 -3°; O1-C2-C4-C5 76°; C2-C4-C5-C6 63°; C4-C5-C6-F7 -72°; C2-C4-O8-C9 72° | 0.46 |
| 4 | O1-C2-O3-H15 1°; O1-C2-C4-C5 90°; C2-C4-C5-C6 -174°; C4-C5-C6-F7 177°; C2-C4-O8-C9 68° | 0.56 |
| 5 | O1-C2-O3-H15 0°; O1-C2-C4-C5 24°; C2-C4-C5-C6 -174°; C4-C5-C6-F7 63°; C2-C4-O8-C9 105° | 1.03 |

O=C(O)[C@@H](CCF)c1ccc(F)cc1:

| conformer | shape | ΔE (kcal/mol) |
| --- | --- | --- |
| 1 | O1-C2-O3-H15 -1°; O1-C2-C4-C5 -29°; C2-C4-C5-C6 -179°; C4-C5-C6-F7 59°; C2-C4-C8-C9 127° | 0.00 |
| 2 | O1-C2-O3-H15 -2°; O1-C2-C4-C5 -25°; C2-C4-C5-C6 -66°; C4-C5-C6-F7 -61°; C2-C4-C8-C9 -57° | 0.16 |
| 3 | O1-C2-O3-H15 1°; O1-C2-C4-C5 136°; C2-C4-C5-C6 -173°; C4-C5-C6-F7 60°; C2-C4-C8-C9 -64° | 1.50 |
| 4 | O1-C2-O3-H15 -2°; O1-C2-C4-C5 -31°; C2-C4-C5-C6 -66°; C4-C5-C6-F7 -179°; C2-C4-C8-C9 -60° | 1.64 |
| 5 | O1-C2-O3-H15 -1°; O1-C2-C4-C5 134°; C2-C4-C5-C6 -69°; C4-C5-C6-F7 62°; C2-C4-C8-C9 105° | 2.66 |